Vibrations (calculated, isolated molecules, harmonic)

C=C(C)C(CNC(C)=O)(OC)OC, C9H17NO3:

Vibrational wavenumbers, cm⁻¹: 39, 56, 60, 70, 96, 109, 168, 171, 177, 188, 207, 215, 248, 288, 327, 363, 370, 375, 455, 482, 484, 509, 558, 614, 647, 662, 721, 750, 858, 927, 935, 969, 997, 1013, 1036, 1058, 1071, 1082, 1110, 1148, 1164, 1183, 1190, 1200, 1229, 1244, 1277, 1298, 1344, 1381, 1406, 1411, 1442, 1471, 1475, 1477, 1479, 1484, 1497, 1497, 1500, 1510, 1523, 1541, 1564, 1696, 1747, 3034, 3039, 3041, 3054, 3085, 3102, 3109, 3120, 3130, 3131, 3144, 3145, 3149, 3155, 3161, 3234, 3646
Zero-point energy: 162.0 kcal/mol
Entropy at 298.15 K (vibrations below 60 cm^-1 counted as 60): 523.7 J/(mol K)
Rotational constants (GHz): 1.189, 0.585, 0.491

NCc1cccc(NCS)c1, C8H12N2S:

Vibrational wavenumbers, cm⁻¹: 38, 57, 61, 152, 192, 221, 240, 276, 314, 348, 406, 456, 485, 517, 549, 619, 634, 675, 708, 734, 792, 799, 855, 885, 893, 938, 982, 1011, 1016, 1054, 1066, 1102, 1126, 1173, 1186, 1209, 1252, 1292, 1296, 1323, 1346, 1365, 1427, 1474, 1488, 1513, 1519, 1554, 1646, 1653, 1662, 2701, 3002, 3062, 3093, 3149, 3170, 3181, 3198, 3200, 3497, 3587, 3589
Zero-point energy: 120.1 kcal/mol
Entropy at 298.15 K (vibrations below 60 cm^-1 counted as 60): 441.7 J/(mol K)
Rotational constants (GHz): 1.242, 0.677, 0.483

Cc1c(S(N)(=O)=O)ccc2c(/C=N/c3cnn[nH]3)cccc12, C14H13N5O2S:

Vibrational wavenumbers, cm⁻¹: 21, 28, 51, 52, 68, 103, 128, 154, 158, 162, 177, 212, 223, 253, 276, 301, 326, 360, 363, 381, 411, 449, 477, 496, 510, 542, 550, 558, 583, 593, 603, 633, 663, 666, 675, 704, 721, 765, 792, 823, 831, 845, 862, 871, 892, 932, 974, 985, 993, 1001, 1014, 1047, 1056, 1070, 1088, 1097, 1106, 1143, 1171, 1173, 1202, 1207, 1208, 1226, 1247, 1261, 1324, 1352, 1372, 1392, 1398, 1406, 1424, 1436, 1450, 1460, 1484, 1497, 1522, 1547, 1590, 1594, 1618, 1631, 1647, 1671, 3045, 3048, 3110, 3178, 3197, 3203, 3222, 3225, 3256, 3278, 3524, 3636, 3658
Zero-point energy: 165.7 kcal/mol
Entropy at 298.15 K (vibrations below 60 cm^-1 counted as 60): 593.9 J/(mol K)
Rotational constants (GHz): 0.500, 0.122, 0.101

CC(C)[C@@H]1C=CCC[C@@H]1c1cccs1, C13H18S:

Vibrational wavenumbers, cm⁻¹: 40, 69, 79, 109, 139, 184, 218, 224, 245, 270, 300, 320, 352, 420, 441, 449, 498, 526, 570, 612, 643, 662, 705, 717, 760, 794, 851, 864, 866, 877, 896, 919, 930, 948, 965, 979, 988, 1025, 1034, 1053, 1074, 1094, 1104, 1134, 1152, 1157, 1192, 1202, 1210, 1258, 1268, 1292, 1316, 1320, 1355, 1367, 1375, 1381, 1391, 1405, 1412, 1421, 1439, 1478, 1482, 1492, 1494, 1504, 1511, 1524, 1574, 1696, 2961, 3022, 3024, 3027, 3029, 3041, 3045, 3066, 3083, 3095, 3103, 3120, 3123, 3150, 3179, 3211, 3224, 3255
Zero-point energy: 174.9 kcal/mol
Entropy at 298.15 K (vibrations below 60 cm^-1 counted as 60): 480.7 J/(mol K)
Rotational constants (GHz): 0.824, 0.533, 0.418

CC(C)[C@@H]1C=CCC[C@H]1c1cccs1, C13H18S:

Vibrational wavenumbers, cm⁻¹: 28, 41, 68, 92, 115, 192, 215, 225, 234, 246, 277, 313, 356, 394, 430, 449, 514, 536, 581, 607, 633, 674, 685, 705, 751, 781, 822, 837, 870, 886, 911, 922, 928, 934, 971, 980, 995, 1021, 1051, 1059, 1079, 1097, 1107, 1124, 1152, 1198, 1201, 1213, 1220, 1235, 1268, 1294, 1306, 1317, 1348, 1372, 1377, 1380, 1390, 1406, 1412, 1424, 1432, 1483, 1486, 1492, 1496, 1501, 1514, 1515, 1579, 1700, 2976, 3016, 3023, 3029, 3030, 3033, 3036, 3065, 3086, 3103, 3107, 3109, 3111, 3152, 3174, 3202, 3223, 3255
Zero-point energy: 174.7 kcal/mol
Entropy at 298.15 K (vibrations below 60 cm^-1 counted as 60): 488.5 J/(mol K)
Rotational constants (GHz): 0.880, 0.473, 0.379

C#C/C=C/C=C/c1cccs1, C10H8S:

Vibrational wavenumbers, cm⁻¹: 50, 61, 68, 138, 166, 216, 279, 303, 333, 451, 464, 514, 552, 585, 610, 651, 656, 702, 709, 768, 810, 842, 873, 883, 916, 946, 1005, 1022, 1064, 1099, 1170, 1218, 1239, 1273, 1315, 1329, 1334, 1397, 1470, 1556, 1642, 1668, 2152, 3144, 3154, 3162, 3169, 3210, 3228, 3255, 3464
Zero-point energy: 89.0 kcal/mol
Entropy at 298.15 K (vibrations below 60 cm^-1 counted as 60): 432.8 J/(mol K)
Rotational constants (GHz): 4.568, 0.319, 0.298